Geometry (computed, gas phase, Å, at the energy minimum):

33
C14H17NSi
H 4.0693 -1.9072 0.9328
C -3.0910 1.6712 0.2795
C -4.2281 0.8660 0.2182
H -3.1663 2.6747 0.6725
C -4.1391 -0.4322 -0.2902
C -5.4920 1.3739 0.6669
C -1.7656 -0.1259 -0.6621
C -2.9178 -0.9169 -0.7278
C -0.4483 -0.6394 -1.1002
C 1.3844 -0.1054 1.7837
C 0.5000 0.3410 -1.6709
H 0.1222 0.8997 -2.5240
Si 2.5782 -0.0292 0.3493
C 3.3982 -1.6911 0.0994
H 0.5995 -0.8440 1.6279
H 2.3014 1.3226 -1.7839
C 3.8994 1.2385 0.7247
H 4.6214 1.3098 -0.0904
H -0.9906 1.7976 -0.1115
H 4.4464 0.9772 1.6316
C -0.1249 -1.9366 -1.0017
H -0.7983 -2.6568 -0.5573
H 2.6672 -2.4974 0.0434
H 0.8255 -2.2937 -1.3695
H 1.9211 -0.3702 2.6969
H -5.0269 -1.0450 -0.3483
H 3.9896 -1.7066 -0.8170
N -6.5132 1.7828 1.0295
C 1.7372 0.5878 -1.2114
C -1.8736 1.1757 -0.1637
H -2.8588 -1.9117 -1.1461
H 3.4646 2.2284 0.8709
H 0.9087 0.8625 1.9486
SMILES: C=C(/C=C\[Si](C)(C)C)c1ccc(C#N)cc1

24
C5H14N3OP
H -0.8567 0.6954 -3.2111
C -0.6020 2.1778 0.2323
H -0.4728 -1.2715 3.2712
H -1.2454 -0.3762 1.9316
O -0.8967 -2.3826 1.6049
C 0.6819 -1.2754 0.2352
H 1.4799 -1.3474 2.1112
H 0.3064 2.6862 -0.0893
N 0.7744 -0.8029 1.6313
H 2.4118 0.0521 -1.3048
H 2.0432 0.7802 0.1188
H 1.6171 -1.7763 -0.0165
P -0.9453 0.6962 -0.7951
H -1.4468 2.8612 0.1367
H -1.5349 2.1994 -2.5754
H -1.3159 -1.9105 -0.3732
N 0.5288 -0.2035 -0.7311
H 0.2260 1.9355 -2.5325
C -0.7478 1.4568 -2.4411
C -0.4963 -2.2765 0.2441
N 1.7065 0.5981 -0.8241
C -0.5167 -1.1478 2.1931
H -0.5069 1.8947 1.2797
H -0.1915 -3.2630 -0.0958
SMILES: CP(C)N(N)[C@@H]1COCN1